# Geometry and vibrations of C#C[C@@]1(P(C)C)O[C@](O)(CN)C[C@H]1C(=O)O, C10H16NO4P (calculated, isolated molecules, Å, at the energy minimum)

Frequencies (harmonic, cm-1): 33, 62, 68, 92, 102, 123, 130, 135, 161, 176, 190, 215, 229, 246, 275, 283, 292, 302, 334, 378, 410, 465, 473, 492, 513, 553, 614, 623, 635, 638, 669, 690, 707, 734, 746, 804, 827, 836, 868, 872, 888, 908, 923, 938, 973, 993, 1032, 1056, 1075, 1100, 1140, 1146, 1174, 1197, 1205, 1261, 1294, 1312, 1316, 1330, 1335, 1380, 1410, 1437, 1462, 1468, 1473, 1475, 1480, 1482, 1488, 1676, 1793, 2162, 3032, 3035, 3048, 3078, 3100, 3105, 3122, 3123, 3126, 3140, 3143, 3458, 3500, 3579, 3695, 3760
Zero-point energy: 6.994 eV
Entropy at 298.15 K (vibrations below 60 cm^-1 counted as 60): 563.7 J/(mol K)
Rotational constants (GHz): 0.561, 0.498, 0.334

32
C#C[C@@]1(P(C)C)O[C@](O)(CN)C[C@H]1C(=O)O C10H16NO4P
C 0.1434 1.3620 -2.8256
C 0.1003 0.7693 -1.7761
C 0.0993 0.0139 -0.5300
P 1.7058 -0.9495 -0.2750
C 2.8900 0.4385 -0.4114
C 1.9237 -1.7112 -1.9302
O -0.0154 0.9193 0.5655
C -0.9105 0.4283 1.5828
O -1.9923 1.2911 1.7019
C -0.1778 0.4458 2.9172
N 0.2538 1.7599 3.3542
C -1.2967 -0.9815 1.1213
C -1.0899 -0.9770 -0.3913
C -2.2984 -0.4754 -1.1372
O -3.0328 0.4094 -0.7653
O -2.4823 -1.1215 -2.2955
H 0.1626 1.9010 -3.7406
H 2.7542 1.1102 0.4339
H 2.7589 0.9939 -1.3402
H 3.9009 0.0339 -0.3713
H 1.8744 -0.9718 -2.7291
H 2.8991 -2.1971 -1.9497
H 1.1692 -2.4783 -2.1016
H -2.5031 1.2354 0.8820
H 0.6912 -0.2076 2.8326
H -0.8446 0.0227 3.6701
H 0.8666 2.1537 2.6510
H -0.5530 2.3703 3.3911
H -2.3155 -1.2183 1.4158
H -0.6176 -1.7079 1.5656
H -0.8218 -1.9542 -0.7879
H -3.2415 -0.7075 -2.7268